Calculated bonds broken and formed (isolated molecules, 298.15 K, bond dissociation enthalpies in kJ/mol, from a machine-learned potential, ±2 kJ/mol)

CC(=O)Oc1cc(S)no1 + C → CSc1cc(OC(C)=O)on1 + [H][H]
Broken: S-H in CC(=O)Oc1cc(S)no1 353.9, C-H in C 438.0
Formed: S-C in CSc1cc(OC(C)=O)on1 304.4, H-H in [H][H] 435.4
ΔH = 791.9 - 739.8 = 52.1 kJ/mol

CC(=O)Oc1cnc(C(N)=O)nc1 + [H][H] → N + CC(=O)Oc1cnc(C=O)nc1
Broken: N-C in CC(=O)Oc1cnc(C(N)=O)nc1 428.4, H-H in [H][H] 435.4
Formed: N-H in N 448.6, C-H in CC(=O)Oc1cnc(C=O)nc1 384.6
ΔH = 863.8 - 833.2 = 30.6 kJ/mol

O=C(O)CC(=O)c1cccc(CO)c1 + [H][H] → OCc1ccccc1 + O=CCC(=O)O
Broken: C-C in O=C(O)CC(=O)c1cccc(CO)c1 415.8, H-H in [H][H] 435.4
Formed: C-H in OCc1ccccc1 470.7, C-H in O=CCC(=O)O 377.2
ΔH = 851.2 - 847.9 = 3.3 kJ/mol